Reaction enthalpies from bond strengths (computed, gas phase, 298.15 K, bond dissociation enthalpies in kJ/mol, machine-learned potential, ±2 kJ/mol)

CSC1CCCCC1Br + water, O → methanol, CO + SC1CCCCC1Br; broken C-S in CSC1CCCCC1Br 308, O-H in water, O 496; formed C-O in methanol, CO 384, S-H in SC1CCCCC1Br 367; ΔH 804 - 751 = 53 kJ/mol